Bond dissociation enthalpies, computed (isolated molecules, 298.15 K, some bonds left out, ±0.02 eV)

**CC(=O)C(O)O**

bond,radicals formed,bond dissociation enthalpy (eV)
C-H,[CH2]C(=O)C(O)O + [H] (hydrogen atom),4.174
C-C,[CH3] (methyl radical) + O=[C]C(O)O,3.840
C-C,C[C]=O (acetyl radical) + O[CH]O,3.608
C-O,CC(=O)[CH]O + [OH] (hydroxyl radical),3.559
C-H,CC(=O)[C](O)O + [H] (hydrogen atom),3.382

**NCCC(N)=S**

bond,radicals formed,bond dissociation enthalpy (eV)
C-N,NCC[C]=S + [NH2] (amino radical),4.383
N-H,[NH]CCC(N)=S + [H] (hydrogen atom),4.350
N-H,[NH]C(=S)CCN + [H] (hydrogen atom),4.249
C-H,N[CH]CC(N)=S + [H] (hydrogen atom),4.024
C-H,NC[CH]C(N)=S + [H] (hydrogen atom),3.909
C-N,[NH2] (amino radical) + [CH2]CC(N)=S,3.860
C-C,[CH2]CN + N[C]=S,3.833
C-C,[CH2]N + [CH2]C(N)=S,3.296

**CSc1ccc2nc(C(C)C)[nH]c2c1**

bond,radicals formed,bond dissociation enthalpy (eV)
C-H,CSc1c[c]c2nc(C(C)C)[nH]c2c1 + [H] (hydrogen atom),4.958
C-H,CSc1[c]c2[nH]c(C(C)C)nc2cc1 + [H] (hydrogen atom),4.899
C-H,CSc1[c]cc2nc(C(C)C)[nH]c2c1 + [H] (hydrogen atom),4.874
C-C,CSc1ccc2n[c][nH]c2c1 + C[CH]C (isopropyl radical),4.669
C-H,[CH2]C(C)c1nc2ccc(SC)cc2[nH]1 + [H] (hydrogen atom),4.406
N-H,CSc1ccc2c(c1)[N]C(C(C)C)=N2 + [H] (hydrogen atom),4.047
C-H,[CH2]Sc1ccc2nc(C(C)C)[nH]c2c1 + [H] (hydrogen atom),4.042
C-S,C[S] + CC(C)c1nc2cc[c]cc2[nH]1,3.734
C-H,CSc1ccc2nc([C](C)C)[nH]c2c1 + [H] (hydrogen atom),3.658
C-C,C[CH]c1nc2ccc(SC)cc2[nH]1 + [CH3] (methyl radical),3.308
C-S,[CH3] (methyl radical) + CC(C)c1nc2ccc([S])cc2[nH]1,2.798

**OC1=NCCO1**

bond,radicals formed,bond dissociation enthalpy (eV)
C-O,[OH] (hydroxyl radical) + [C]1=NCCO1,5.241
C-H,OC1=NC[CH]O1 + [H] (hydrogen atom),4.168
O-H,[O]C1=NCCO1 + [H] (hydrogen atom),3.931
C-H,OC1=N[CH]CO1 + [H] (hydrogen atom),3.907

**CCc1cc(C(C)=O)nc(Cl)n1**

bond,radicals formed,bond dissociation enthalpy (eV)
C-H,CCc1[c]c(C(C)=O)nc(Cl)n1 + [H] (hydrogen atom),5.068
C-H,[CH2]Cc1cc(C(C)=O)nc(Cl)n1 + [H] (hydrogen atom),4.430
C-C,[CH2]C (ethyl radical) + CC(=O)c1c[c]nc(Cl)n1,4.393
C-H,[CH2]C(=O)c1cc(CC)nc(Cl)n1 + [H] (hydrogen atom),4.133
C-Cl,CCc1cc(C(C)=O)n[c]n1 + [Cl] (chlorine atom),4.054
C-C,CCc1c[c]nc(Cl)n1 + C[C]=O (acetyl radical),4.038
C-C,CCc1cc([C]=O)nc(Cl)n1 + [CH3] (methyl radical),3.907
C-H,C[CH]c1cc(C(C)=O)nc(Cl)n1 + [H] (hydrogen atom),3.800
C-C,[CH3] (methyl radical) + [CH2]c1cc(C(C)=O)nc(Cl)n1,3.482

**CP(C)C1c2c(Cl)ccc(C#N)c2C1S(N)(=O)=O**

bond,radicals formed,bond dissociation enthalpy (eV)
C-C,CP(C)C1c2c([c]ccc2Cl)C1S(N)(=O)=O + [C]#N,5.847
C-H,CP(C)C1c2c(Cl)[c]cc(C#N)c2C1S(N)(=O)=O + [H] (hydrogen atom),4.979
C-H,CP(C)C1c2c(Cl)c[c]c(C#N)c2C1S(N)(=O)=O + [H] (hydrogen atom),4.973
N-H,CP(C)C1c2c(Cl)ccc(C#N)c2C1S([NH])(=O)=O + [H] (hydrogen atom),4.699
C-H,[CH2]P(C)C1c2c(Cl)ccc(C#N)c2C1S(N)(=O)=O + [H] (hydrogen atom),4.266
C-Cl,CP(C)C1c2[c]ccc(C#N)c2C1S(N)(=O)=O + [Cl] (chlorine atom),4.200
C-H,CP(C)C1[C](S(N)(=O)=O)c2c(C#N)ccc(Cl)c21 + [H] (hydrogen atom),4.121
C-H,CP(C)[C]1c2c(Cl)ccc(C#N)c2C1S(N)(=O)=O + [H] (hydrogen atom),3.858
N-S,CP(C)C1c2c(Cl)ccc(C#N)c2C1[S](=O)=O + [NH2] (amino radical),3.448
C-P,[CH3] (methyl radical) + C[P]C1c2c(Cl)ccc(C#N)c2C1S(N)(=O)=O,3.286
C-P,C[P]C + N#Cc1ccc(Cl)c2c1C(S(N)(=O)=O)[CH]2,2.989
C-S,CP(C)C1[CH]c2c(C#N)ccc(Cl)c21 + N[S](=O)=O,2.938

**CSCOc1cccc(C=O)c1**

bond,radicals formed,bond dissociation enthalpy (eV)
C-H,CSCOc1cc[c]c(C=O)c1 + [H] (hydrogen atom),4.937
C-H,CSCOc1c[c]cc(C=O)c1 + [H] (hydrogen atom),4.888
C-H,CSCOc1[c]c(C=O)ccc1 + [H] (hydrogen atom),4.883
C-H,CSCOc1[c]ccc(C=O)c1 + [H] (hydrogen atom),4.858
C-O,CSC[O] + O=Cc1c[c]ccc1,4.327
C-C,CSCOc1c[c]ccc1 + [CH]=O (formyl radical),4.290
C-H,[CH2]SCOc1cccc(C=O)c1 + [H] (hydrogen atom),4.126
C-H,CS[CH]Oc1cccc(C=O)c1 + [H] (hydrogen atom),4.037
C-H,CSCOc1cccc([C]=O)c1 + [H] (hydrogen atom),3.932
C-S,[CH3] (methyl radical) + O=Cc1cccc(OC[S])c1,3.199
C-S,C[S] + [CH2]Oc1cccc(C=O)c1,3.080
C-O,[CH2]SC + [O]c1cccc(C=O)c1,2.624